Geometry, computed (isolated molecules, Å, at the energy minimum)

21
C8H6N4O3
H 1.5449 -2.4295 -1.4224
C 0.8885 0.6627 0.7850
C -0.1540 0.1149 0.0312
N -3.6458 1.2262 -0.1565
H -0.7295 -1.4242 -1.3531
H -1.4353 1.5448 0.7559
O -2.7206 -0.5169 -1.2606
C -3.5721 2.2667 0.6758
C 2.1523 0.1031 0.7457
C 1.3416 -1.5646 -0.8112
N -1.4017 0.7481 0.1395
C -2.5562 0.3949 -0.4888
H 2.9679 0.5114 1.3205
O 4.5698 -1.0987 0.5784
N 3.6933 -1.6123 -0.1020
O 3.8480 -2.5915 -0.8166
H -4.5146 0.9962 -0.6085
N -3.4148 3.1505 1.4117
C 0.0724 -1.0034 -0.7725
C 2.3596 -1.0092 -0.0560
H 0.7065 1.5307 1.4047
SMILES: N#CNC(=O)Nc1ccc([N+](=O)[O-])cc1

9
C2H3N3O
N -0.4734 0.8060 0.4457
H -1.1997 1.4952 0.5335
O -1.5618 0.0038 -1.3717
N 0.3602 -1.0244 -0.7088
H 0.3309 -1.6449 -1.4941
C -0.6160 -0.0945 -0.6291
H 1.1658 -1.0148 -0.1113
N 1.4535 0.6947 2.0238
C 0.5406 0.7791 1.3120
SMILES: N#CNC(N)=O

22
C9H7N3O3
N -2.4115 1.6751 -1.2559
N -0.6343 0.3689 -0.5274
O -1.6437 1.9086 0.8514
C 0.3495 -0.1756 0.3060
C 0.5577 0.2245 1.6271
C -1.5305 1.3337 -0.2070
H -3.4548 1.3671 -4.0847
O -3.4586 1.7632 -3.2061
N 4.2195 -2.5063 3.2224
C -2.4741 1.1669 -2.5188
H 1.7248 -0.0771 3.3935
C 2.3575 -1.3811 1.8151
C 1.1502 -1.1770 -0.2531
H -0.7048 0.0092 -1.4724
C 1.5602 -0.3818 2.3705
C 3.3868 -2.0017 2.5946
H 2.7619 -2.5505 0.0575
H -0.0566 0.9951 2.0592
H -3.0699 2.3935 -1.0048
O -1.7612 0.3041 -2.9818
H 0.9852 -1.4818 -1.2778
C 2.1467 -1.7770 0.4924
SMILES: N#Cc1ccc(NC(=O)NC(=O)O)cc1